**Bond dissociation enthalpies, calculated (isolated molecules, 298.15 K, some bonds left out, machine-learned potential, ±0.02 eV)**

NC1CCC(C(=O)O)C1

bond: radicals formed | bond dissociation enthalpy (eV)
- C-O: NC1CCC([C]=O)C1 + [OH] | 4.718
- O-H: NC1CCC(C([O])=O)C1 + [H] | 4.679
- N-H: [NH]C1CCC(C(=O)O)C1 + [H] | 4.376
- C-H: NC1[CH]C(C(=O)O)CC1 + [H] | 4.296
- C-H: NC1[CH]CC(C(=O)O)C1 + [H] | 4.258
- C-H: NC1C[CH]C(C(=O)O)C1 + [H] | 4.131
- C-H: N[C]1CCC(C(=O)O)C1 + [H] | 3.945
- C-C: NC1C[CH]CC1 + O=[C]O | 3.916
- C-H: NC1CC[C](C(=O)O)C1 + [H] | 3.844
- C-N: [NH2] + O=C(O)C1C[CH]CC1 | 3.673

COc1ccc(COOC(C)=O)cc1

- C-H: COc1c[c]c(COOC(C)=O)cc1 + [H] | 4.884
- C-H: COc1[c]cc(COOC(C)=O)cc1 + [H] | 4.882
- C-O: C[O] + CC(=O)OOCc1cc[c]cc1 | 4.424
- C-H: [CH2]C(=O)OOCc1ccc(OC)cc1 + [H] | 4.290
- C-H: [CH2]Oc1ccc(COOC(C)=O)cc1 + [H] | 4.237
- C-O: COc1ccc(CO[O])cc1 + C[C]=O | 3.392
- C-O: [CH3] + CC(=O)OOCc1ccc([O])cc1 | 2.822
- C-O: [CH2]c1ccc(OC)cc1 + CC(=O)O[O] | 2.765
- O-O: COc1ccc(C[O])cc1 + CC([O])=O | 1.609

O=[N+]([O-])CS(=O)(=O)NCCO

- O-H: [O]CCNS(=O)(=O)C[N+](=O)[O-] + [H] | 4.662
- N-H: O=[N+]([O-])CS(=O)(=O)[N]CCO + [H] | 4.598
- C-H: O=[N+]([O-])[CH]S(=O)(=O)NCCO + [H] | 4.427
- C-O: [CH2]CNS(=O)(=O)C[N+](=O)[O-] + [OH] | 4.206
- C-N: [NH]S(=O)(=O)C[N+](=O)[O-] + [CH2]CO | 4.186
- C-H: O=[N+]([O-])CS(=O)(=O)N[CH]CO + [H] | 4.172
- C-H: O=[N+]([O-])CS(=O)(=O)NC[CH]O + [H] | 4.144
- C-C: [CH2]NS(=O)(=O)C[N+](=O)[O-] + [CH2]O | 3.696
- N-S: O=[N+]([O-])C[S](=O)=O + [NH]CCO | 3.451
- C-S: [CH2][N+](=O)[O-] + O=[S](=O)NCCO | 2.972
- C-N: O=[N+][O-] + [CH2]S(=O)(=O)NCCO | 2.496

CN(C)C(=O)CC#N

- C-C: [CH2]C(=O)N(C)C + [C]#N | 5.019
- C-H: [CH2]N(C)C(=O)CC#N + [H] | 4.046
- C-N: C[N]C + N#CC[C]=O | 4.045
- C-H: CN(C)C(=O)[CH]C#N + [H] | 3.990
- C-N: [CH3] + C[N]C(=O)CC#N | 3.882
- C-C: CN(C)[C]=O + [CH2]C#N | 3.313